**Enthalpies of isomers, computed (gas phase, 298.15 K)**

**C15H24BNO4 (±1.3 kJ/mol)**

isomer: relative enthalpy (kJ/mol)
- CC(C)(B(O)O)c1ncoc1CO[C@]12CCCC[C@H]1CC2: 0.0
- CC(C)(B(O)O)c1ncoc1CO[C@]12CCCC[C@@H]1CC2: 22.2

**C11H13ClN2O2 (±3 kJ/mol)**

- CC(=O)CNC(=O)[C@H](N)c1ccc(Cl)cc1: 0.0
- N[C@H](C(=O)NC[C@H]1CO1)c1ccc(Cl)cc1: 119.3

**C15H11N5O4 (±1.4 kJ/mol)**

- NNc1occ2nc(/C=C/c3ccccc3C=O)nc([N+](=O)[O-])c12: 0.0
- NNc1occ2nc(/C=C\c3ccccc3C=O)nc([N+](=O)[O-])c12: 13.4

**C9H11NO2 (±0.9 kJ/mol)**

- C=C/C=C(\COC)C(=O)CC#N: 0.0
- C=C/C=C(/COC)C(=O)CC#N: 5.7